**Reaction enthalpies from bond strengths, computed (gas phase, 298.15 K, bond dissociation enthalpies in kJ/mol, machine-learned potential, ±2 kJ/mol)**

C=C(C)C1CC1Br + OO (hydrogen peroxide) → OC1CC1Br + C=C(C)O; broken C-C in C=C(C)C1CC1Br 448, O-O in OO (hydrogen peroxide) 210; formed C-O in OC1CC1Br 425, C-O in C=C(C)O 459; ΔH 658 - 884 = -226 kJ/mol

C=CC1CC1C#N + CCl (chloromethane) → C (methane) + C=CC1(Cl)CC1C#N; broken H-C in C=CC1CC1C#N 402, C-Cl in CCl (chloromethane) 350; formed H-C in C (methane) 438, C-Cl in C=CC1(Cl)CC1C#N 326; ΔH 752 - 764 = -12 kJ/mol